## Enthalpies of isomers of C9H13NOS, computed (gas phase, 298.15 K, machine-learned potential, ±0.5 kcal/mol)

isomer,ΔH relative to the lowest isomer listed (kcal/mol)
C#C[C@@]1(C(C)=O)CCCNCS1,57.7
C=C[C@@H](C#N)C[C@H](C=C)[S@](C)=O,57.2
C[S@@](=O)[C@H]1CCC=C[C@@H]1CC#N,35.7
C[S@@](=O)[C@H]1C=CCC[C@@H]1CC#N,35.2
CC(C)(C)c1cc2c(s1)OCN2,33.7
N#CCCC(=O)SCC1CCC1,27.0
CC(C)c1ncccc1[S@@](C)=O,24.7
CC(=O)c1csc(C(C)(C)C)n1,0.0